Computed reaction energies (gas phase, 298.15 K, from a machine-learned potential, ±0.5 kcal/mol):

| reaction | ΔH (kcal/mol) | ΔG (kcal/mol) |
| --- | --- | --- |
| N=CC=CC1CCC1 + [H][H] = CCCCC=CC=N | -33.3 | -26.0 |
| N=CC=CC1CCC1 + C = C=N + CC=CC1CCC1 | 11.5 | 9.6 |
| N=CC=CC1CCC1 + Cl = N=CC(Cl)CC1CCC1 | -10.3 | 0.5 |
| N=CC=CC1CCC1 + [H][H] = NCC=CC1CCC1 | -16.6 | -8.3 |